Calculated geometry of O=C(O)[C@H](S)C[C@@H]1CO1, C5H8O3S (isolated molecules, Å, at the energy minimum)

17
O=C(O)[C@H](S)C[C@@H]1CO1 C5H8O3S
O 2.2111 1.7216 -0.0972
C 1.9797 0.7484 0.5724
O 2.6593 0.4433 1.6897
C 0.9156 -0.2704 0.2529
S 1.6490 -1.4921 -0.8816
C -0.3367 0.3988 -0.3011
C -1.4506 -0.5849 -0.4905
C -2.8257 -0.2498 -0.1327
O -2.0309 -1.0766 0.7240
H 3.3430 1.1185 1.7875
H 0.6782 -0.8371 1.1519
H 1.9426 -0.6040 -1.8403
H -0.0955 0.8949 -1.2420
H -0.6609 1.1674 0.4036
H -1.2898 -1.3548 -1.2357
H -3.6457 -0.7581 -0.6222
H -3.0427 0.7351 0.2612

Rotational constants (GHz): 2.173, 0.817, 0.709